## Conformers of N#C/C(O)=C\C(=O)Cc1ccc([N+](=O)[O-])cc1 (computed, gas phase, atoms numbered as in the SMILES, hydrogens last, ±0.4 kJ/mol)

conformer	shape	energy above the lowest (kJ/mol)
1	C2-C3-O4-H18 0°; C3-C5-C6-O7 -2°; C5-C6-C8-C9 70°; C6-C8-C9-C10 -117°; C11-C12-N13-O14 -178°	0.00
2	C2-C3-O4-H18 -1°; C3-C5-C6-O7 -1°; C5-C6-C8-C9 -72°; C6-C8-C9-C10 115°; C11-C12-N13-O14 -179°	0.04
3	C2-C3-O4-H18 0°; C3-C5-C6-O7 -1°; C5-C6-C8-C9 -175°; C6-C8-C9-C10 -84°; C11-C12-N13-O14 -1°	2.74